Proton affinities (computed, isolated molecules, 298.15 K, ±2 kJ/mol)

**COc1cc(OC(C)=O)no1**

ion formed: atom, proton affinity (kJ/mol)
COc1cc(OC(C)=O)[nH+]o1: N, 908.6
COc1cc(OC(C)=[OH+])no1: O, 854.4
C[OH+]c1cc(OC(C)=O)no1: O, 707.8

**COc1cc(S(C)=O)no1**

COc1cc(S(C)=[OH+])no1: O, 878.1
COc1cc(S(C)=O)[nH+]o1: N, 876.7
C[OH+]c1cc(S(C)=O)no1: O, 690.4

**COc1cc(SC)on1**

COc1cc(SC)o[nH+]1: N, 897.7
COc1cc([SH+]C)on1: S, 788.7
C[OH+]c1cc(SC)on1: O, 739.3

**COc1cc([N+](=O)[O-])on1**

COc1cc([N+](=O)[O-])o[nH+]1: N, 810.4
C[OH+]c1cc([N+](=O)[O-])on1: O, 671.3

**COc1cc([SiH3])on1**

COc1cc([SiH3])o[nH+]1: N, 883.5
C[OH+]c1cc([SiH3])on1: O, 729.6

**COc1cc([Si](C)(C)C)on1**

COc1cc([Si](C)(C)C)o[nH+]1: N, 908.6
C[OH+]c1cc([Si](C)(C)C)on1: O, 748.7

**COc1ccc(-c2ccno2)cc1**

COc1ccc(-c2cc[nH+]o2)cc1: N, 901.0
C[OH+]c1ccc(-c2ccno2)cc1: O, 769.9

**COc1ccno1**

COc1cc[nH+]o1: N, 879.5
C[OH+]c1ccno1: O, 701.7

**CP(C)c1cc(C(F)F)no1**

C[PH+](C)c1cc(C(F)F)no1: P, 889.4
CP(C)c1cc(C(F)F)[nH+]o1: N, 851.5

**CP(C)c1cc(C(N)=O)no1**

C[PH+](C)c1cc(C(N)=O)no1: P, 899.9
CP(C)c1cc(C(N)=[OH+])no1: O, 867.9
CP(C)c1cc(C(N)=O)[nH+]o1: N, 866.4

**CP(C)c1cc(Cl)no1**

C[PH+](C)c1cc(Cl)no1: P, 890.5
CP(C)c1cc(Cl)[nH+]o1: N, 862.0

**CP(C)c1cc(S)no1**

C[PH+](C)c1cc(S)no1: P, 904.0
CP(C)c1cc(S)[nH+]o1: N, 881.4
CP(C)c1cc([SH2+])no1: S, 749.4